Geometry and vibrations (computed, isolated molecules, Å, at the energy minimum):

**CC(=O)C[C@@H](c1nncc(O/C=N\c2ccccc2)n1)S(N)(=O)=O, C14H15N5O4S**

39
CC(=O)C[C@@H](c1nncc(O/C=N\c2ccccc2)n1)S(N)(=O)=O
C 5.6783 -1.0341 0.7798
C 4.3872 -0.6047 1.4092
O 4.1311 0.5511 1.6650
C 3.4029 -1.7138 1.7441
C 1.9800 -1.1856 1.7059
C 1.5144 -0.8895 0.3037
N 2.4205 -0.9642 -0.6523
N 2.0491 -0.6859 -1.9141
C 0.7938 -0.3850 -2.1515
C -0.1407 -0.3407 -1.1003
O -1.4103 -0.0320 -1.4068
C -2.3961 -0.4229 -0.5067
N -3.4999 0.1603 -0.4076
C -3.7645 1.3518 -1.1270
C -2.9851 2.4948 -0.9578
C -3.3197 3.6627 -1.6317
C -4.4204 3.6931 -2.4814
C -5.1974 2.5509 -2.6426
C -4.8823 1.3850 -1.9557
N 0.2133 -0.5625 0.1371
S 0.8587 -2.3563 2.5019
N -0.4802 -1.5182 2.9072
O 1.4668 -2.7493 3.7300
O 0.4879 -3.3077 1.5071
H 6.3683 -0.1982 0.7271
H 5.4578 -1.4002 -0.2238
H 6.1192 -1.8583 1.3407
H 3.6288 -2.0590 2.7552
H 3.5303 -2.5547 1.0655
H 1.9317 -0.2665 2.2946
H 0.5065 -0.1772 -3.1716
H -2.1588 -1.3221 0.0477
H -2.1343 2.4693 -0.2911
H -2.7183 4.5496 -1.4915
H -4.6762 4.6023 -3.0058
H -6.0596 2.5695 -3.2936
H -5.4911 0.4977 -2.0536
H -0.8568 -1.0057 2.1195
H -0.3347 -0.9440 3.7252

Frequencies (harmonic, cm-1): 10, 18, 26, 41, 49, 61, 68, 75, 89, 114, 146, 155, 182, 204, 225, 232, 254, 267, 286, 306, 340, 366, 412, 425, 433, 445, 456, 484, 491, 500, 534, 559, 574, 591, 615, 623, 638, 672, 689, 706, 724, 762, 788, 798, 816, 828, 849, 875, 881, 905, 921, 925, 942, 981, 984, 1003, 1012, 1017, 1026, 1042, 1051, 1063, 1098, 1103, 1106, 1127, 1172, 1178, 1190, 1201, 1205, 1222, 1222, 1236, 1309, 1315, 1352, 1353, 1374, 1393, 1401, 1409, 1418, 1448, 1469, 1474, 1485, 1486, 1526, 1585, 1596, 1606, 1632, 1648, 1745, 1776, 3043, 3061, 3069, 3115, 3127, 3166, 3183, 3188, 3190, 3198, 3205, 3213, 3216, 3513, 3632
Zero-point energy: 768.8 kJ/mol
Entropy at 298.15 K (vibrations below 60 cm^-1 counted as 60): 658.3 J/(mol K)
Rotational constants (GHz): 0.426, 0.110, 0.098

**CC(=O)C[C@@]1(C#CCl)[C@@H](F)C[C@@H](O)[C@@H]1C(F)F, C11H12ClF3O2**

29
CC(=O)C[C@@]1(C#CCl)[C@@H](F)C[C@@H](O)[C@@H]1C(F)F
C -0.8803 -2.0243 3.2863
C -1.0962 -1.4623 1.9057
O -2.1474 -1.5863 1.3184
C 0.0871 -0.7266 1.3116
C -0.1618 -0.1004 -0.0601
C -0.4523 -1.1238 -1.0717
C -0.6656 -1.9441 -1.9289
Cl -0.9834 -3.0710 -3.0725
C -1.3156 0.9263 -0.0632
F -1.1664 1.7159 1.0790
C -1.0884 1.7838 -1.2960
C 0.4019 1.6705 -1.6451
O 0.9702 2.9624 -1.7062
C 1.0076 0.7972 -0.5322
C 2.2347 0.0691 -0.9996
F 2.8608 -0.5575 0.0317
F 3.1284 0.9755 -1.5046
H -0.7177 -1.2065 3.9889
H 0.0109 -2.6510 3.3074
H -1.7496 -2.5990 3.5894
H 0.3868 0.0537 2.0136
H 0.9249 -1.4237 1.2556
H -2.2899 0.4539 -0.0025
H -1.3432 2.8196 -1.0841
H -1.7129 1.4354 -2.1155
H 0.5230 1.1648 -2.6086
H 1.9026 2.8648 -1.9148
H 1.2921 1.4534 0.2932
H 2.0396 -0.6699 -1.7754

Frequencies (harmonic, cm-1): 22, 41, 48, 59, 72, 76, 94, 102, 117, 158, 213, 232, 258, 280, 291, 308, 313, 365, 381, 390, 412, 437, 463, 475, 512, 551, 575, 577, 664, 721, 741, 819, 843, 860, 916, 971, 972, 1003, 1030, 1057, 1065, 1086, 1091, 1120, 1131, 1157, 1169, 1185, 1216, 1231, 1261, 1275, 1284, 1320, 1335, 1346, 1379, 1389, 1393, 1400, 1408, 1430, 1451, 1455, 1473, 1475, 1487, 1778, 2288, 3013, 3045, 3058, 3073, 3087, 3100, 3110, 3118, 3142, 3157, 3166, 3830
Zero-point energy: 570.6 kJ/mol
Entropy at 298.15 K (vibrations below 60 cm^-1 counted as 60): 575.0 J/(mol K)
Rotational constants (GHz): 0.401, 0.343, 0.273

**CC(=O)C[C@@]1(C#CCl)[C@H](C(F)F)[C@H](O)C[C@@H]1F, C11H12ClF3O2**

29
CC(=O)C[C@@]1(C#CCl)[C@H](C(F)F)[C@H](O)C[C@@H]1F
C 1.9026 -2.4878 2.1938
C 1.6083 -1.3026 1.3133
O 2.2229 -0.2623 1.4181
C 0.5014 -1.5188 0.3024
C -0.0095 -0.2945 -0.4660
C -1.1391 -0.7303 -1.2996
C -2.0674 -1.1060 -1.9700
Cl -3.3266 -1.5941 -2.8942
C -0.4066 0.9303 0.3920
C -1.7323 0.7977 1.0841
F -1.6804 -0.2111 1.9999
F -1.9919 1.9457 1.7808
C -0.3412 2.1553 -0.5665
O -1.6139 2.6035 -1.0072
C 0.4367 1.6708 -1.7928
C 1.0563 0.3554 -1.3688
F 1.3697 -0.4511 -2.4461
H 2.0284 -3.3887 1.5940
H 2.7949 -2.2976 2.7813
H 1.0546 -2.6564 2.8586
H 0.8714 -2.2481 -0.4253
H -0.3287 -2.0078 0.8138
H 0.3485 1.0563 1.1669
H -2.5711 0.6095 0.4202
H 0.1777 2.9707 -0.0624
H -2.0199 3.0995 -0.2924
H 1.1686 2.3910 -2.1475
H -0.2806 1.4770 -2.5901
H 1.9674 0.4944 -0.7903

Frequencies (harmonic, cm-1): 30, 38, 46, 54, 84, 102, 115, 118, 144, 151, 214, 228, 249, 258, 274, 295, 317, 372, 382, 416, 419, 462, 470, 494, 524, 556, 568, 580, 641, 705, 721, 802, 843, 885, 914, 942, 974, 1021, 1030, 1051, 1079, 1097, 1102, 1125, 1126, 1152, 1184, 1189, 1214, 1246, 1279, 1287, 1301, 1310, 1320, 1353, 1376, 1392, 1398, 1410, 1416, 1431, 1451, 1457, 1474, 1486, 1496, 1770, 2289, 3036, 3046, 3060, 3078, 3092, 3103, 3113, 3118, 3143, 3144, 3166, 3830
Zero-point energy: 572.0 kJ/mol
Entropy at 298.15 K (vibrations below 60 cm^-1 counted as 60): 567.2 J/(mol K)
Rotational constants (GHz): 0.444, 0.322, 0.287

**CC(=O)C[C@@]1(C#CCl)[C@H](F)C[C@@H](O)[C@H]1C(F)F, C11H12ClF3O2**

29
CC(=O)C[C@@]1(C#CCl)[C@H](F)C[C@@H](O)[C@H]1C(F)F
C 2.2688 1.7341 1.9272
C 0.9439 1.7894 1.2230
O 0.0536 2.5366 1.5704
C 0.7507 0.8693 0.0294
C -0.1491 -0.3477 0.3553
C 0.4556 -1.1406 1.4250
C 0.9613 -1.7697 2.3189
Cl 1.6479 -2.6364 3.5254
C -1.5777 0.0945 0.7346
F -2.2352 -1.0127 1.2676
C -2.2447 0.4505 -0.5812
C -1.5339 -0.3787 -1.6691
O -0.8911 0.4515 -2.6365
C -0.4539 -1.1775 -0.9185
C 0.7202 -1.5314 -1.7952
F 1.6717 -2.1771 -1.0689
F 0.2983 -2.3952 -2.7580
H 2.2602 2.3861 2.7947
H 3.0558 2.0422 1.2369
H 2.4834 0.7065 2.2212
H 0.3003 1.4468 -0.7767
H 1.7160 0.4937 -0.3093
H -1.6011 0.8822 1.4804
H -3.3109 0.2455 -0.5162
H -2.1099 1.5101 -0.7938
H -2.2125 -1.0623 -2.1774
H -1.5601 0.7946 -3.2310
H -0.8931 -2.1192 -0.5869
H 1.1855 -0.6852 -2.2911

Frequencies (harmonic, cm-1): 32, 45, 48, 65, 82, 93, 110, 132, 153, 160, 195, 211, 212, 261, 272, 288, 298, 330, 368, 395, 425, 459, 479, 494, 515, 552, 575, 609, 654, 751, 765, 825, 851, 867, 906, 922, 965, 989, 1042, 1051, 1061, 1081, 1105, 1121, 1129, 1148, 1158, 1185, 1221, 1235, 1244, 1273, 1313, 1321, 1330, 1349, 1358, 1369, 1378, 1397, 1400, 1431, 1456, 1470, 1474, 1484, 1496, 1767, 2297, 3040, 3066, 3073, 3077, 3087, 3112, 3128, 3134, 3146, 3152, 3166, 3855
Zero-point energy: 571.4 kJ/mol
Entropy at 298.15 K (vibrations below 60 cm^-1 counted as 60): 569.8 J/(mol K)
Rotational constants (GHz): 0.469, 0.330, 0.270

**CC(=O)C[C@@]1(N)CCC[C@@H]1NN, C8H17N3O**

29
CC(=O)C[C@@]1(N)CCC[C@@H]1NN
C 2.5597 -0.5201 -1.7718
C 1.8968 0.7172 -1.2370
O 2.5172 1.5767 -0.6426
C 0.4112 0.8786 -1.5007
C -0.4431 0.7431 -0.2281
N -0.0967 1.7242 0.8051
C -1.9352 0.8478 -0.5319
C -2.6366 0.2241 0.6858
C -1.6086 -0.7586 1.2879
C -0.3612 -0.6608 0.3902
N 0.9188 -0.8706 1.0372
N 1.0166 -2.2242 1.4959
H 3.5923 -0.5634 -1.4398
H 2.0164 -1.4008 -1.4316
H 2.5223 -0.5030 -2.8629
H 0.2579 1.8777 -1.9137
H 0.0784 0.1439 -2.2355
H 0.9030 1.8981 0.7823
H -0.5335 2.6108 0.5853
H -2.1489 0.2680 -1.4319
H -2.2388 1.8775 -0.7261
H -2.8893 0.9935 1.4119
H -3.5633 -0.2689 0.3984
H -1.9834 -1.7794 1.3386
H -1.3416 -0.4493 2.2991
H -0.4285 -1.3992 -0.4130
H 0.9760 -0.2233 1.8177
H 0.5453 -2.3403 2.3880
H 1.9970 -2.4193 1.6432

Frequencies (harmonic, cm-1): 62, 71, 86, 96, 131, 168, 176, 204, 240, 268, 282, 329, 354, 364, 398, 495, 499, 524, 561, 645, 664, 757, 810, 829, 856, 874, 907, 931, 947, 975, 1006, 1009, 1026, 1036, 1064, 1069, 1103, 1107, 1148, 1174, 1218, 1236, 1243, 1258, 1286, 1293, 1316, 1321, 1334, 1358, 1361, 1366, 1392, 1395, 1465, 1478, 1487, 1487, 1492, 1505, 1516, 1671, 1676, 1758, 3037, 3039, 3040, 3045, 3052, 3072, 3085, 3096, 3102, 3114, 3123, 3162, 3445, 3464, 3478, 3558, 3572
Zero-point energy: 679.7 kJ/mol
Entropy at 298.15 K (vibrations below 60 cm^-1 counted as 60): 472.3 J/(mol K)
Rotational constants (GHz): 1.250, 0.798, 0.601

**CC(=O)C[C@@]1(N)CCC[C@H]1NN, C8H17N3O**

29
CC(=O)C[C@@]1(N)CCC[C@H]1NN
C -0.5054 3.3954 0.7412
C -0.7389 1.9345 1.0278
O -1.5564 1.5739 1.8487
C 0.1206 0.9689 0.2387
C -0.2081 -0.5117 0.4016
N 0.0040 -0.8738 1.8042
C -1.5923 -0.8563 -0.1682
C -1.4069 -0.8604 -1.6893
C 0.0706 -1.2511 -1.9138
C 0.7080 -1.3598 -0.5228
N 2.1215 -1.0450 -0.5943
N 2.8111 -1.0333 0.6609
H -1.1093 4.0034 1.4071
H 0.5499 3.6373 0.8664
H -0.7656 3.6132 -0.2952
H 1.1544 1.1479 0.5519
H 0.0699 1.2662 -0.8129
H -0.1828 -1.8630 1.9237
H -0.6680 -0.3744 2.3753
H -2.3730 -0.1841 0.1821
H -1.8478 -1.8618 0.1764
H -2.0937 -1.5478 -2.1788
H -1.6073 0.1286 -2.1019
H 0.5968 -0.4888 -2.4918
H 0.1808 -2.1835 -2.4623
H 0.6283 -2.3913 -0.1595
H 2.2413 -0.1264 -1.0010
H 2.1460 -0.9202 1.4209
H 3.2523 -1.9367 0.7651

Frequencies (harmonic, cm-1): 28, 73, 91, 108, 131, 174, 185, 240, 262, 302, 324, 336, 387, 414, 423, 464, 477, 547, 586, 610, 635, 750, 794, 822, 836, 846, 885, 924, 944, 964, 981, 991, 1012, 1039, 1046, 1111, 1126, 1156, 1159, 1179, 1192, 1218, 1250, 1261, 1285, 1296, 1307, 1335, 1349, 1352, 1363, 1386, 1397, 1423, 1450, 1474, 1486, 1496, 1498, 1508, 1523, 1648, 1704, 1769, 3000, 3023, 3033, 3044, 3045, 3059, 3065, 3099, 3115, 3115, 3121, 3164, 3441, 3479, 3512, 3558, 3564
Zero-point energy: 680.5 kJ/mol
Entropy at 298.15 K (vibrations below 60 cm^-1 counted as 60): 466.1 J/(mol K)
Rotational constants (GHz): 1.209, 0.717, 0.605